Vibrations of COCNC(=O)[C@@H](N)C1CC1, C7H14N2O2, calculated (isolated molecules, harmonic)

Harmonic vibrations (cm^-1): 36, 51, 75, 97, 127, 166, 205, 227, 266, 288, 322, 336, 395, 416, 545, 554, 663, 685, 742, 781, 835, 856, 880, 919, 948, 962, 971, 1052, 1077, 1086, 1100, 1118, 1134, 1141, 1173, 1184, 1201, 1222, 1232, 1251, 1292, 1325, 1346, 1359, 1428, 1434, 1476, 1481, 1498, 1499, 1515, 1519, 1555, 1655, 1752, 3018, 3021, 3059, 3082, 3134, 3141, 3146, 3154, 3159, 3231, 3249, 3504, 3591, 3596
Zero-point energy: 136.6 kcal/mol
Entropy at 298.15 K (vibrations below 60 cm^-1 counted as 60): 456.8 J/(mol K)
Rotational constants (GHz): 1.767, 0.667, 0.586